Calculated forces (eV/Å, ±0.009) and positions (Å), distorted molecules. Atoms in the order of the SMILES, hydrogens last

O=C(CO)/N=C/Br

Energy above the relaxed shape: 2.749 eV

| atom | Fx (eV/Å) | Fy (eV/Å) | Fz (eV/Å) | x (Å) | y (Å) | z (Å) |
| --- | --- | --- | --- | --- | --- | --- |
| O1 | -0.004 | -1.199 | -1.063 | 0.326 | 0.104 | 1.493 |
| C2 | 0.746 | 3.762 | 5.462 | 0.242 | -0.100 | 0.263 |
| C3 | 3.929 | 1.311 | -4.701 | 0.908 | 0.840 | -0.563 |
| O4 | -0.795 | -0.459 | -0.942 | 1.636 | 1.838 | 0.158 |
| N5 | 7.832 | -1.040 | -4.941 | -0.529 | -0.985 | -0.244 |
| C6 | -12.699 | 0.252 | 5.625 | -1.556 | -1.394 | 0.002 |
| Br7 | 0.098 | -0.971 | -0.620 | -2.604 | -2.784 | -0.605 |
| H8 | -2.059 | 1.512 | 1.553 | 1.755 | 0.179 | -1.211 |
| H9 | 0.910 | -0.775 | 2.081 | 0.278 | 1.295 | -1.456 |
| H10 | -0.304 | -0.416 | -0.284 | 1.496 | 1.717 | 1.107 |
| H11 | 2.345 | -1.977 | -2.168 | -2.383 | -0.678 | 0.857 |

Bond to hydrogen, length, relaxed length, force on H away from its neighbour:
C3–H8 1.255 1.095 -2.989
C3–H9 1.184 1.092 -2.352
O4–H10 0.967 0.964 -0.183
C6–H11 1.388 1.088 -3.751

C=CC[C@H]1C=C[C@H](c2ccco2)C=C1

Energy above the relaxed shape: 0.478 eV

| atom | Fx (eV/Å) | Fy (eV/Å) | Fz (eV/Å) | x (Å) | y (Å) | z (Å) |
| --- | --- | --- | --- | --- | --- | --- |
| C1 | -0.135 | -0.382 | 1.406 | 1.415 | -3.956 | 0.215 |
| C2 | -1.185 | 1.090 | -1.885 | 0.320 | -3.267 | 0.008 |
| C3 | -0.963 | -0.524 | 1.751 | -0.101 | -2.736 | -1.379 |
| C4 | -1.139 | 0.185 | 0.724 | -0.277 | -1.221 | -1.411 |
| C5 | -1.077 | -0.741 | -0.629 | -1.397 | -0.780 | -0.481 |
| C6 | 0.407 | -0.286 | 0.156 | -1.311 | 0.105 | 0.507 |
| C7 | 0.928 | -0.508 | -0.321 | -0.030 | 0.772 | 0.871 |
| C8 | 0.785 | 1.954 | 0.294 | -0.202 | 2.230 | 0.854 |
| C9 | 2.351 | -1.620 | 1.577 | -1.116 | 3.118 | 0.328 |
| C10 | -2.067 | 2.383 | -1.126 | -0.665 | 4.399 | 0.677 |
| C11 | 3.015 | 0.639 | 1.515 | 0.461 | 4.267 | 1.344 |
| O12 | -1.844 | -0.399 | -0.744 | 0.848 | 2.963 | 1.479 |
| C13 | -0.305 | 0.049 | 0.982 | 1.103 | 0.375 | -0.094 |
| C14 | 1.294 | 0.656 | -0.372 | 0.965 | -0.530 | -1.060 |
| H15 | 0.809 | -0.222 | -0.986 | 2.087 | -4.217 | -0.544 |
| H16 | 0.237 | -0.098 | 0.140 | 1.616 | -4.316 | 1.210 |
| H17 | -0.036 | -0.017 | 0.401 | -0.374 | -3.027 | 0.793 |
| H18 | 0.420 | 0.068 | 0.000 | -1.077 | -3.188 | -1.638 |
| H19 | 0.776 | -0.357 | -0.859 | 0.616 | -3.032 | -2.097 |
| H20 | 0.058 | 0.069 | -0.157 | -0.586 | -0.961 | -2.424 |
| H21 | 0.749 | 0.308 | 0.087 | -2.387 | -1.250 | -0.665 |
| H22 | -0.270 | -0.029 | -0.060 | -2.154 | 0.342 | 1.136 |
| H23 | -0.178 | 0.062 | -0.556 | 0.274 | 0.492 | 1.907 |
| H24 | -2.015 | -0.447 | -1.217 | -1.952 | 2.808 | -0.167 |
| H25 | 0.602 | -1.010 | 0.300 | -1.170 | 5.361 | 0.433 |
| H26 | -0.773 | -0.743 | -0.421 | 1.166 | 5.008 | 1.775 |
| H27 | -0.210 | -0.071 | -0.160 | 2.068 | 0.833 | 0.115 |
| H28 | -0.236 | -0.010 | 0.163 | 1.844 | -0.748 | -1.674 |

Bond to hydrogen, length, relaxed length, force on H away from its neighbour:
C1–H15 1.047 1.083 1.290
C1–H16 1.077 1.079 0.206
C2–H17 1.075 1.084 0.312
C3–H18 1.106 1.094 -0.398
C3–H19 1.057 1.091 1.210
C4–H20 1.091 1.096 0.146
C5–H21 1.111 1.085 -0.812
C6–H22 1.078 1.082 0.170
C7–H23 1.115 1.098 -0.580
C9–H24 1.020 1.074 2.378
C10–H25 1.114 1.075 -1.211
C11–H26 1.110 1.075 -1.151
C13–H27 1.088 1.082 -0.247
C14–H28 1.094 1.085 -0.279

S=C(CCl)Cc1ccccc1

Energy above the relaxed shape: 0.373 eV

| atom | Fx (eV/Å) | Fy (eV/Å) | Fz (eV/Å) | x (Å) | y (Å) | z (Å) |
| --- | --- | --- | --- | --- | --- | --- |
| S1 | -1.795 | 0.236 | -1.571 | -1.466 | 0.009 | -3.245 |
| C2 | 1.119 | 0.097 | 1.974 | -0.265 | -0.279 | -2.277 |
| C3 | 0.647 | -0.776 | 0.682 | 0.942 | 0.620 | -2.324 |
| Cl4 | -0.135 | 0.203 | 0.161 | 2.443 | -0.396 | -2.461 |
| C5 | 2.791 | -0.042 | 0.640 | -0.353 | -1.263 | -1.122 |
| C6 | 0.497 | 0.004 | -0.852 | -0.294 | -0.548 | 0.257 |
| C7 | -1.340 | -0.732 | -0.771 | 0.922 | -0.451 | 0.982 |
| C8 | -0.255 | 1.363 | 1.122 | 0.915 | 0.172 | 2.196 |
| C9 | 0.756 | -1.315 | -1.405 | -0.220 | 0.847 | 2.708 |
| C10 | -2.040 | 0.653 | 0.164 | -1.363 | 0.771 | 1.958 |
| C11 | -0.070 | -0.802 | -1.062 | -1.430 | 0.093 | 0.749 |
| H12 | -0.014 | -0.248 | -0.476 | 1.030 | 1.203 | -1.391 |
| H13 | -0.236 | 0.416 | -0.300 | 0.961 | 1.229 | -3.202 |
| H14 | -0.870 | -0.425 | -0.170 | -1.219 | -1.868 | -1.201 |
| H15 | -1.386 | 0.898 | 0.173 | 0.575 | -1.945 | -1.201 |
| H16 | 0.223 | 0.009 | -0.119 | 1.798 | -0.960 | 0.623 |
| H17 | 0.580 | -0.129 | 0.313 | 1.817 | 0.243 | 2.758 |
| H18 | 0.207 | 0.404 | 0.769 | -0.225 | 1.346 | 3.638 |
| H19 | 0.626 | -0.171 | -0.091 | -2.297 | 1.238 | 2.313 |
| H20 | 0.692 | 0.361 | 0.821 | -2.357 | -0.012 | 0.136 |

Bond to hydrogen, length, relaxed length, force on H away from its neighbour:
C3–H12 1.104 1.089 -0.535
C3–H13 1.069 1.084 0.479
C5–H14 1.059 1.088 0.967
C5–H15 1.154 1.091 -1.657
C7–H16 1.075 1.083 0.217
C8–H17 1.065 1.080 0.648
C9–H18 1.055 1.081 0.868
C10–H19 1.103 1.081 -0.632
C11–H20 1.116 1.083 -1.059

O=C(O)C/C=C/OCO

Energy above the relaxed shape: 1.393 eV

| atom | Fx (eV/Å) | Fy (eV/Å) | Fz (eV/Å) | x (Å) | y (Å) | z (Å) |
| --- | --- | --- | --- | --- | --- | --- |
| O1 | -0.003 | 0.006 | 0.013 | 1.820 | 1.638 | 2.123 |
| C2 | 0.053 | -0.061 | 0.035 | 0.942 | 2.199 | 1.525 |
| O3 | -0.034 | -0.020 | -0.070 | 0.439 | 3.389 | 1.920 |
| C4 | -0.240 | -0.226 | -0.055 | 0.275 | 1.721 | 0.262 |
| C5 | 5.996 | 5.010 | 0.855 | 0.703 | 0.349 | -0.139 |
| C6 | -12.085 | -2.790 | 0.170 | 0.039 | -0.656 | -0.357 |
| O7 | 2.724 | -2.725 | -0.921 | 0.222 | -1.883 | -0.700 |
| C8 | -0.457 | 0.372 | -0.037 | -0.837 | -2.786 | -0.904 |
| O9 | 0.158 | -0.018 | 0.137 | -1.607 | -2.468 | -2.024 |
| H10 | 0.018 | -0.002 | 0.025 | 0.926 | 3.637 | 2.714 |
| H11 | -0.013 | -0.058 | -0.012 | -0.804 | 1.778 | 0.406 |
| H12 | 0.009 | -0.059 | -0.015 | 0.515 | 2.459 | -0.508 |
| H13 | 0.551 | 0.601 | 0.106 | 1.759 | 0.154 | -0.266 |
| H14 | 3.217 | -0.214 | -0.241 | -1.244 | -0.488 | -0.223 |
| H15 | 0.068 | 0.103 | 0.011 | -0.360 | -3.760 | -0.994 |
| H16 | 0.040 | 0.101 | 0.021 | -1.523 | -2.771 | -0.058 |
| H17 | -0.002 | -0.020 | -0.020 | -1.048 | -2.541 | -2.801 |

Bond to hydrogen, length, relaxed length, force on H away from its neighbour:
O3–H10 0.964 0.964 0.029
C4–H11 1.090 1.090 0.008
C4–H12 1.093 1.093 -0.027
C5–H13 1.081 1.081 0.417
C6–H14 1.301 1.084 -3.225
C8–H15 1.088 1.088 -0.063
C8–H16 1.089 1.089 -0.007
O9–H17 0.960 0.960 0.017